Heats of reaction, calculated (gas phase, 298.15 K, from a machine-learned potential, ±0.8 kcal/mol):

reaction: type; ΔH (kcal/mol)
COC[Si](C)(C)C + ClCl (chlorine) → COC(Cl)[Si](C)(C)C + Cl (hydrogen chloride): chlorination of a saturated carbon; -34.6
COC[Si](C)(C)C + ClCl (chlorine) → C[Si](C)(C)COCCl + Cl (hydrogen chloride): chlorination of a saturated carbon; -32.9
C=CNNc1nn[nH]n1 + [H][H] (hydrogen) → CCNNc1nn[nH]n1: hydrogenation of the C=C bond; -27.6
C=CNNc1nn[nH]n1 + Cl (hydrogen chloride) → ClCCNNc1nn[nH]n1: addition of hydrogen chloride to the C=C bond; -11.3
C=CNNc1nn[nH]n1 + C=CC=C (1,3-butadiene) → C1=CCC(NNc2nn[nH]n2)CC1: Diels-Alder reaction with 1,3-butadiene; -38.7
C=CNNc1nn[nH]n1 + Br (hydrogen bromide) → BrCCNNc1nn[nH]n1: addition of hydrogen bromide to the C=C bond; -13.5
C=CNNc1nn[nH]n1 + BrBr (bromine) → BrCC(Br)NNc1nn[nH]n1: addition of bromine to the C=C bond; -27.9
C=CNNc1nn[nH]n1 + Br (hydrogen bromide) → CC(Br)NNc1nn[nH]n1: addition of hydrogen bromide to the C=C bond; -20.3
C=CNNc1nn[nH]n1 + O (water) → CC(O)NNc1nn[nH]n1: addition of water to the C=C bond; -15.0
C=CNNc1nn[nH]n1 + Cl (hydrogen chloride) → CC(Cl)NNc1nn[nH]n1: addition of hydrogen chloride to the C=C bond; -18.1
Brc1c[nH]c(-c2ccccc2)n1 + ClCl (chlorine) → Clc1cccc(-c2nc(Br)c[nH]2)c1 + Cl (hydrogen chloride): chlorination of the aromatic ring; -29.1
Brc1c[nH]c(-c2ccccc2)n1 + O[N+](=O)[O-] (nitric acid) → O=[N+]([O-])c1[nH]c(-c2ccccc2)nc1Br + O (water): nitration of the aromatic ring with nitric acid; -26.3
Brc1c[nH]c(-c2ccccc2)n1 + O[N+](=O)[O-] (nitric acid) → O=[N+]([O-])c1ccccc1-c1nc(Br)c[nH]1 + O (water): nitration of the aromatic ring with nitric acid; -26.9
Brc1c[nH]c(-c2ccccc2)n1 + Cl (hydrogen chloride) → Clc1c[nH]c(-c2ccccc2)n1 + Br (hydrogen bromide): exchange of bromine for chlorine; 0.9
Brc1c[nH]c(-c2ccccc2)n1 + ClCl (chlorine) → Clc1ccccc1-c1nc(Br)c[nH]1 + Cl (hydrogen chloride): chlorination of the aromatic ring; -29.2
CS(=O)COC(=O)C=Cc1ccccc1 + C (methane) → C=CC(=O)OCS(C)=O + Cc1ccccc1 (toluene): exchange of groups with methane; 8.6
CS(=O)COC(=O)C=Cc1ccccc1 + C (methane) → C=Cc1ccccc1 (styrene) + CC(=O)OCS(C)=O: exchange of groups with methane; 6.4
CS(=O)COC(=O)C=Cc1ccccc1 + O[N+](=O)[O-] (nitric acid) → CS(=O)COC(=O)C=Cc1cccc([N+](=O)[O-])c1 + O (water): nitration of the aromatic ring with nitric acid; -29.2
CS(=O)COC(=O)C=Cc1ccccc1 + BrBr (bromine) → CS(=O)COC(=O)C(Br)C(Br)c1ccccc1: addition of bromine to the C=C bond; -20.4
CS(=O)COC(=O)C=Cc1ccccc1 + O (water) → CS(=O)COC(=O)C(O)Cc1ccccc1: addition of water to the C=C bond; -7.2
CS(=O)COC(=O)C=Cc1ccccc1 + [H][H] (hydrogen) → CS(=O)COC(=O)CCc1ccccc1: hydrogenation of the C=C bond; -27.1
CS(=O)COC(=O)C=Cc1ccccc1 + Br (hydrogen bromide) → CS(=O)COC(=O)CC(Br)c1ccccc1: addition of hydrogen bromide to the C=C bond; -13.5
CS(=O)COC(=O)C=Cc1ccccc1 + Cl (hydrogen chloride) → CS(=O)COC(=O)CC(Cl)c1ccccc1: addition of hydrogen chloride to the C=C bond; -11.5
C=CC(Cc1ccccc1)SC=CS(C)(=O)=O + O[N+](=O)[O-] (nitric acid) → C=CC(Cc1ccc([N+](=O)[O-])cc1)SC=CS(C)(=O)=O + O (water): nitration of the aromatic ring with nitric acid; -31.4
C=CC(Cc1ccccc1)SC=CS(C)(=O)=O + ClCl (chlorine) → C=CC(Cl)(Cc1ccccc1)SC=CS(C)(=O)=O + Cl (hydrogen chloride): chlorination of a saturated carbon; -27.1
C=CC(Cc1ccccc1)SC=CS(C)(=O)=O + ClCl (chlorine) → C=CC(Cc1ccccc1)SC=CS(=O)(=O)CCl + Cl (hydrogen chloride): chlorination of a saturated carbon; -24.1
C=CC(Cc1ccccc1)SC=CS(C)(=O)=O + O (water) → CS(=O)(=O)C=CSC(CCO)Cc1ccccc1: addition of water to the C=C bond; -9.5
C=CC(Cc1ccccc1)SC=CS(C)(=O)=O + BrBr (bromine) → CS(=O)(=O)C=CSC(Cc1ccccc1)C(Br)CBr: addition of bromine to the C=C bond; -29.3
C=CC(Cc1ccccc1)SC=CS(C)(=O)=O + BrBr (bromine) → C=CC(Cc1ccccc1)SC(Br)C(Br)S(C)(=O)=O: addition of bromine to the C=C bond; -20.1
C=CC(Cc1ccccc1)SC=CS(C)(=O)=O + OO (hydrogen peroxide) → C=CC(Cc1ccccc1)S(=O)C=CS(C)(=O)=O + O (water): oxidation of the sulfur atom with hydrogen peroxide; -47.3
C=CC(Cc1ccccc1)SC=CS(C)(=O)=O + C (methane) → C=C (ethylene) + CC(Cc1ccccc1)SC=CS(C)(=O)=O: exchange of groups with methane; 5.0
O=C(OC(F)(F)F)c1nnc(Cl)c2c(S)nsc12 + C (methane) → Cc1nnc(Cl)c2c(S)nsc12 + O=COC(F)(F)F: exchange of groups with methane; 3.4
O=C(OC(F)(F)F)c1nnc(Cl)c2c(S)nsc12 + O (water) → O=C(O)c1nnc(Cl)c2c(S)nsc12 + OC(F)(F)F: hydrolysis of the C(=O)-O bond; -11.2
O=C=C(CBr)c1ccc([N+](=O)[O-])cc1 + N (ammonia) → NCC(=C=O)c1ccc([N+](=O)[O-])cc1 + Br (hydrogen bromide): exchange of bromine for amino; 4.0
O=C=C(CBr)c1ccc([N+](=O)[O-])cc1 + O[N+](=O)[O-] (nitric acid) → O=C=C(CBr)c1ccc([N+](=O)[O-])cc1[N+](=O)[O-] + O (water): nitration of the aromatic ring with nitric acid; -25.1
O=C=C(CBr)c1ccc([N+](=O)[O-])cc1 + C (methane) → Cc1ccc([N+](=O)[O-])cc1 + O=C=CCBr: exchange of groups with methane; 5.1
O=C=C(CBr)c1ccc([N+](=O)[O-])cc1 + Cl (hydrogen chloride) → O=C=C(CCl)c1ccc([N+](=O)[O-])cc1 + Br (hydrogen bromide): exchange of bromine for chlorine; 2.6
O=C=C(CBr)c1ccc([N+](=O)[O-])cc1 + C (methane) → CCBr (bromoethane) + O=C=Cc1ccc([N+](=O)[O-])cc1: exchange of groups with methane; 1.7
O=C=C(CBr)c1ccc([N+](=O)[O-])cc1 + ClCl (chlorine) → O=C=C(c1ccc([N+](=O)[O-])cc1)C(Cl)Br + Cl (hydrogen chloride): chlorination of a saturated carbon; -23.8
O=C=C(CBr)c1ccc([N+](=O)[O-])cc1 + O[N+](=O)[O-] (nitric acid) → O=C=C(CBr)c1ccc([N+](=O)[O-])c([N+](=O)[O-])c1 + O (water): nitration of the aromatic ring with nitric acid; -18.6
O=C=C(CBr)c1ccc([N+](=O)[O-])cc1 + 3 [H][H] (hydrogen) → Nc1ccc(C(=C=O)CBr)cc1 + 2 O (water): reduction of the nitro group with hydrogen; -109.0